Molecules relaxed and distorted: computed positions (Å); atoms in the order of the SMILES, hydrogens last

O=C1[C@@H](CCl)CC[C@H]1c1ccco1

1054.6 kJ/mol higher:
atom x y z
O1 -0.014 2.321 -0.877
C2 -0.421 1.257 -0.505
C3 -0.756 0.171 -1.780
C4 0.061 0.037 -2.771
Cl5 -0.670 -1.147 -3.902
C6 -1.276 -0.953 -0.733
C7 -1.776 -0.306 0.689
C8 -0.882 0.708 0.830
C9 0.541 0.408 1.252
C10 1.953 0.499 0.844
C11 2.348 0.020 2.054
C12 1.728 -0.893 2.734
O13 0.538 -0.626 2.333
H14 -1.878 0.670 -1.999
H15 0.217 0.983 -3.023
H16 0.836 -0.424 -2.255
H17 -2.085 -1.596 -1.456
H18 -0.412 -1.600 -0.670
H19 -2.933 0.093 0.482
H20 -1.857 -0.925 1.289
H21 -1.336 1.455 1.530
H22 2.231 1.150 0.281
H23 3.547 -0.290 1.855
H24 1.819 -1.492 3.762

Relaxed:
atom x y z
O1 0.001 2.359 -0.902
C2 -0.515 1.309 -0.617
C3 -0.987 0.256 -1.620
C4 0.034 0.065 -2.717
Cl5 -0.573 -1.062 -3.964
C6 -1.309 -0.964 -0.760
C7 -1.770 -0.355 0.569
C8 -0.789 0.801 0.799
C9 0.517 0.329 1.353
C10 1.813 0.597 1.048
C11 2.608 -0.170 1.960
C12 1.735 -0.843 2.744
O13 0.452 -0.555 2.389
H14 -1.910 0.650 -2.059
H15 0.257 1.005 -3.210
H16 0.951 -0.367 -2.324
H17 -2.055 -1.613 -1.214
H18 -0.402 -1.552 -0.605
H19 -2.778 0.047 0.464
H20 -1.771 -1.067 1.389
H21 -1.194 1.603 1.416
H22 2.154 1.272 0.284
H23 3.681 -0.212 2.020
H24 1.852 -1.534 3.558

C=C(C)C/C(C#N)=N\O

23.5 kJ/mol higher:
atom x y z
C1 1.819 1.338 -0.049
C2 1.031 0.262 -0.039
C3 1.205 -0.826 -1.102
C4 -0.049 0.106 1.005
C5 -1.414 0.196 0.381
C6 -1.908 1.503 0.034
N7 -2.242 2.585 -0.207
N8 -2.207 -0.767 0.083
O9 -1.664 -1.996 0.426
H10 2.591 1.455 -0.796
H11 1.709 2.124 0.685
H12 1.940 -0.642 -1.756
H13 1.337 -1.794 -0.552
H14 0.208 -0.959 -1.598
H15 0.035 -0.859 1.502
H16 0.039 0.896 1.750
H17 -2.362 -2.606 0.177

Relaxed:
atom x y z
C1 1.819 1.338 -0.049
C2 1.031 0.262 -0.039
C3 1.141 -0.841 -1.045
C4 -0.049 0.106 1.005
C5 -1.414 0.196 0.381
C6 -1.908 1.503 0.034
N7 -2.242 2.585 -0.207
N8 -2.207 -0.767 0.083
O9 -1.664 -1.996 0.426
H10 2.591 1.455 -0.796
H11 1.709 2.124 0.685
H12 1.940 -0.642 -1.756
H13 1.337 -1.794 -0.552
H14 0.208 -0.959 -1.598
H15 0.035 -0.859 1.502
H16 0.039 0.896 1.750
H17 -2.362 -2.606 0.177

CCC[C@@H](C)ON=O

Relaxed:
atom x y z
C1 2.068 1.792 -0.561
C2 0.644 1.261 -0.477
C3 0.606 -0.206 -0.075
C4 -0.795 -0.780 0.008
C5 -0.815 -2.259 0.328
O6 -1.480 -0.063 1.060
N7 -2.822 0.157 0.700
O8 -3.405 0.708 1.558
H9 2.653 1.227 -1.288
H10 2.569 1.710 0.403
H11 2.084 2.838 -0.859
H12 0.073 1.845 0.244
H13 0.146 1.382 -1.443
H14 1.169 -0.803 -0.797
H15 1.094 -0.340 0.894
H16 -1.337 -0.582 -0.919
H17 -1.838 -2.620 0.409
H18 -0.305 -2.445 1.273
H19 -0.310 -2.821 -0.456

23.1 kJ/mol higher:
atom x y z
C1 2.081 1.798 -0.582
C2 0.661 1.261 -0.462
C3 0.588 -0.174 -0.072
C4 -0.824 -0.794 -0.003
C5 -0.824 -2.283 0.331
O6 -1.479 -0.061 1.034
N7 -2.792 0.170 0.702
O8 -3.371 0.693 1.555
H9 2.656 1.255 -1.263
H10 2.598 1.745 0.388
H11 2.110 2.842 -0.864
H12 0.057 1.855 0.242
H13 0.120 1.312 -1.453
H14 1.169 -0.820 -0.821
H15 1.074 -0.363 0.892
H16 -1.338 -0.575 -0.923
H17 -1.865 -2.624 0.407
H18 -0.300 -2.432 1.288
H19 -0.352 -2.835 -0.466